## Bond dissociation enthalpy by substituent, calculated (gas phase, 298.15 K, ±2 kJ/mol)

| substituent | molecule | product | bond dissociation enthalpy (kJ/mol) |
| --- | --- | --- | --- |
| acetoxy | CC(=O)OCC(O)CC1CC1 | CC(=O)OC[CH]O + [CH2]C1CC1 | 335 |
| bromo | OC(CBr)CC1CC1 | O[CH]CBr + [CH2]C1CC1 | 340 |
| acetamido | CC(=O)NCC(O)CC1CC1 | CC(=O)NC[CH]O + [CH2]C1CC1 | 340 |
| methylsulfonyl | CS(=O)(=O)CC(O)CC1CC1 | CS(=O)(=O)C[CH]O + [CH2]C1CC1 | 341 |
| aminomethyl | NCCC(O)CC1CC1 | NCC[CH]O + [CH2]C1CC1 | 342 |
| dimethylamino | CN(C)CC(O)CC1CC1 | CN(C)C[CH]O + [CH2]C1CC1 | 344 |
| mercapto | OC(CS)CC1CC1 | O[CH]CS + [CH2]C1CC1 | 346 |
| hydroxymethyl | OCCC(O)CC1CC1 | O[CH]CCO + [CH2]C1CC1 | 346 |
| methylthio | CSCC(O)CC1CC1 | CSC[CH]O + [CH2]C1CC1 | 346 |
| amino | NCC(O)CC1CC1 | NC[CH]O + [CH2]C1CC1 | 347 |
| tert-butyl | CC(C)(C)CC(O)CC1CC1 | CC(C)(C)C[CH]O + [CH2]C1CC1 | 347 |
| carbamoyl | NC(=O)CC(O)CC1CC1 | NC(=O)C[CH]O + [CH2]C1CC1 | 347 |
| benzyl | OC(CCc1ccccc1)CC1CC1 | O[CH]CCc1ccccc1 + [CH2]C1CC1 | 349 |
| nitro | O=[N+]([O-])CC(O)CC1CC1 | O=[N+]([O-])C[CH]O + [CH2]C1CC1 | 349 |
| chloro | OC(CCl)CC1CC1 | O[CH]CCl + [CH2]C1CC1 | 349 |
| vinyl | C=CCC(O)CC1CC1 | C=CC[CH]O + [CH2]C1CC1 | 350 |
| hydroperoxy | OOCC(O)CC1CC1 | O[CH]COO + [CH2]C1CC1 | 350 |
| acetyl | CC(=O)CC(O)CC1CC1 | CC(=O)C[CH]O + [CH2]C1CC1 | 350 |
| cyclopropyl | OC(CC1CC1)CC1CC1 | O[CH]CC1CC1 + [CH2]C1CC1 | 351 |
| hydroxy | OCC(O)CC1CC1 | O[CH]CO + [CH2]C1CC1 | 351 |
| carboxy | O=C(O)CC(O)CC1CC1 | O=C(O)C[CH]O + [CH2]C1CC1 | 351 |
| methoxycarbonyl | COC(=O)CC(O)CC1CC1 | COC(=O)C[CH]O + [CH2]C1CC1 | 351 |
| peroxycarboxy | O=C(CC(O)CC1CC1)OO | O=C(C[CH]O)OO + [CH2]C1CC1 | 352 |
| formyl | O=CCC(O)CC1CC1 | O=CC[CH]O + [CH2]C1CC1 | 352 |
| methoxy | COCC(O)CC1CC1 | COC[CH]O + [CH2]C1CC1 | 352 |
| H | CC(O)CC1CC1 | C[CH]O + [CH2]C1CC1 | 353 |
| fluoro | OC(CF)CC1CC1 | O[CH]CF + [CH2]C1CC1 | 353 |
| trifluoromethyl | OC(CC1CC1)CC(F)(F)F | O[CH]CC(F)(F)F + [CH2]C1CC1 | 353 |
| isopropyl | CC(C)CC(O)CC1CC1 | CC(C)C[CH]O + [CH2]C1CC1 | 353 |
| ethyl | CCCC(O)CC1CC1 | CCC[CH]O + [CH2]C1CC1 | 354 |
| phenyl | OC(Cc1ccccc1)CC1CC1 | O[CH]Cc1ccccc1 + [CH2]C1CC1 | 354 |
| methyl | CCC(O)CC1CC1 | CC[CH]O + [CH2]C1CC1 | 354 |
| ethynyl | C#CCC(O)CC1CC1 | C#CC[CH]O + [CH2]C1CC1 | 356 |
| cyano | N#CCC(O)CC1CC1 | N#CC[CH]O + [CH2]C1CC1 | 360 |
| sulfooxy | O=S(=O)(O)OCC(O)CC1CC1 | O=S(=O)(O)OC[CH]O + [CH2]C1CC1 | 361 |